Bonds broken and formed, calculated (isolated molecules, 298.15 K, bond dissociation enthalpies in kJ/mol, machine-learned potential, ±2 kJ/mol):

CCC(C)OS(C)(=O)=O + CCl → C + CC(Cl)C(C)OS(C)(=O)=O; broken H-C in CCC(C)OS(C)(=O)=O 416.0, C-Cl in CCl 349.7; formed H-C in C 438.0, C-Cl in CC(Cl)C(C)OS(C)(=O)=O 350.8; ΔH 765.7 - 788.8 = -23.1 kJ/mol

CC(C#N)=CF + F → CF + N#CC=CF; broken C-C in CC(C#N)=CF 425.5, F-H in F 570.3; formed C-F in CF 461.5, C-H in N#CC=CF 460.5; ΔH 995.8 - 922.0 = 73.8 kJ/mol

O=Cc1cc2ccc(C(F)(F)F)cc2o1 + BrBr → O=CBr + FC(F)(F)c1ccc2cc(Br)oc2c1; broken C-C in O=Cc1cc2ccc(C(F)(F)F)cc2o1 438.5, Br-Br in BrBr 192.5; formed C-Br in O=CBr 283.1, C-Br in FC(F)(F)c1ccc2cc(Br)oc2c1 359.7; ΔH 631.0 - 642.8 = -11.8 kJ/mol